Electron affinities of radicals, calculated (gas phase, 298.15 K, machine-learned potential, ±0.5 kcal/mol)

radical	anion	electron affinity (kcal/mol)
c1noc2c1SC[N]2	c1noc2c1SC[N-]2	42.5
[NH]CNCC(F)(F)F	[NH-]CNCC(F)(F)F	32.0
NC[N]CC(F)(F)F	NC[N-]CC(F)(F)F	34.9
CC[S]	CC[S-]	45.0
CCCC=C[CH]C#N	CCCC=C[CH-]C#N	37.1
[C]#CCOCC(C)(C)C	[C-]#CCOCC(C)(C)C	73.2
[CH2]C(=O)OC=CCC	[CH2-]C(=O)OC=CCC	48.5
[NH]Cc1cc(F)n[nH]1	[NH-]Cc1cc(F)n[nH]1	37.6
NCC1=CC(F)=N[N]1	NCc1cc(F)n[n-]1	71.7
NCCC[CH]C(=O)O	NCCC[CH-]C(=O)O	41.2
NCCCCC([O])=O	NCCCCC(=O)[O-]	82.7
CC[CH]C(=O)C(N)=O	CC[CH-]C(=O)C(N)=O	51.3
CCCC(=O)C([NH])=O	CCCC(=O)C([NH-])=O	75.1
[CH2]S(=O)N=CC=C	C=CC=NS([CH2-])=O	42.2